Calculated enthalpies of isomers of C4H6FNO2Si (gas phase, 298.15 K, machine-learned potential, ±0.19 kcal/mol)

isomer: ΔH relative to the lowest isomer listed (kcal/mol)
- O=C1NC(=O)[C@H](F)[C@@H]1[SiH3]: 0.0
- O=C1NC(=O)[C@@H]([SiH3])[C@@H]1F: 0.8